Torsional energies of SCCCl (computed, gas phase, the rest relaxed at each angle, atoms numbered as in the SMILES, hydrogens last, ±0.004 eV)

S1-C2-C3-Cl4 angle (degrees): energy (eV)
- 0: 0.324
- 30: 0.194
- 60: 0.019
- 90: 0.070
- 120: 0.184
- 150: 0.080
- 180: 0.000
- 210: 0.080
- 240: 0.184
- 270: 0.070
- 300: 0.019
- 330: 0.194